Calculated tautomeric equilibria (gas phase, 298.15 K, ±0.02 eV)

tautomer A           tautomer B           ΔH (A to B) (eV)  ΔG (A to B) (eV)  B at equilibrium (%)
OC=C(O)C(O)c1ccccc1  O=CC(O)C(O)c1ccccc1  -0.314            -0.290            >99
O=C(CO)C(O)c1ccccc1  O=CC(O)C(O)c1ccccc1  0.092             0.117             1
O=C(c1ccccc1)C(O)CO  O=CC(O)C(O)c1ccccc1  0.191             0.191             <1
OCC(O)=C(O)c1ccccc1  O=CC(O)C(O)c1ccccc1  -0.368            -0.356            >99